Reaction enthalpies from bond strengths (computed, gas phase, 298.15 K, bond dissociation enthalpies in kJ/mol, ±2 kJ/mol):

CC(=O)c1nc(CO)cs1 + F (hydrogen fluoride) → CC(=O)F + OCc1cscn1; broken C-C in CC(=O)c1nc(CO)cs1 411.0, F-H in F (hydrogen fluoride) 570.3; formed C-F in CC(=O)F 509.2, C-H in OCc1cscn1 468.1; ΔH 981.3 - 977.3 = 4.0 kJ/mol

CC(=O)Nc1ccncc1Cl + N (ammonia) → CN (methylamine) + O=CNc1ccncc1Cl; broken C-C in CC(=O)Nc1ccncc1Cl 373.6, N-H in N (ammonia) 448.6; formed C-N in CN (methylamine) 352.4, C-H in O=CNc1ccncc1Cl 396.3; ΔH 822.2 - 748.7 = 73.5 kJ/mol

CC(=O)Oc1c[nH]c2cc(S)ccc12 + BrBr (bromine) → CC(=O)OBr + Sc1ccc2c(Br)c[nH]c2c1; broken O-C in CC(=O)Oc1c[nH]c2cc(S)ccc12 438.9, Br-Br in BrBr (bromine) 192.5; formed O-Br in CC(=O)OBr 177.8, C-Br in Sc1ccc2c(Br)c[nH]c2c1 367.3; ΔH 631.4 - 545.1 = 86.3 kJ/mol